Enthalpies of homolysis, computed (gas phase, 298.15 K, ±2 kJ/mol)

**CCCCCCS**

bond  radicals formed     enthalpy of homolysis (kJ/mol)
C-C   [CH3] + [CH2]CCCCS  374.3
C-C   [CH2]C + [CH2]CCCS  370.1
C-C   [CH2]CC + [CH2]CCS  371.5
C-C   [CH2]CCC + [CH2]CS  368.6
C-C   [CH2]CCCC + [CH2]S  348.0
C-S   [CH2]CCCCC + [SH]   312.7
C-H   [CH2]CCCCCS + [H]   424.8
C-H   C[CH]CCCCS + [H]    413.0
C-H   CC[CH]CCCS + [H]    413.1
C-H   CCC[CH]CCS + [H]    414.3
C-H   CCCC[CH]CS + [H]    408.7
C-H   CCCCC[CH]S + [H]    392.6
S-H   CCCCCC[S] + [H]     363.2

**CCCCCCS(C)(=O)=O**

bond  radicals formed              enthalpy of homolysis (kJ/mol)
C-C   [CH3] + [CH2]CCCCS(C)(=O)=O  375.0
C-C   [CH2]C + [CH2]CCCS(C)(=O)=O  371.5
C-C   [CH2]CC + [CH2]CCS(C)(=O)=O  374.0
C-C   [CH2]CCC + [CH2]CS(C)(=O)=O  369.9
C-C   [CH2]CCCC + [CH2]S(C)(=O)=O  388.1
C-S   [CH2]CCCCC + C[S](=O)=O      303.1
C-S   CCCCCC[S](=O)=O + [CH3]      298.1
C-H   [CH2]CCCCCS(C)(=O)=O + [H]   424.7
C-H   C[CH]CCCCS(C)(=O)=O + [H]    413.1
C-H   CC[CH]CCCS(C)(=O)=O + [H]    414.7
C-H   CCC[CH]CCS(C)(=O)=O + [H]    415.4
C-H   CCCC[CH]CS(C)(=O)=O + [H]    410.6
C-H   CCCCC[CH]S(C)(=O)=O + [H]    421.9
C-H   [CH2]S(=O)(=O)CCCCCC + [H]   436.9

**CCCCCP(=O)(O)O**

bond  radicals formed            enthalpy of homolysis (kJ/mol)
C-C   [CH3] + [CH2]CCCP(=O)(O)O  372.3
C-C   [CH2]C + [CH2]CCP(=O)(O)O  370.9
C-C   [CH2]CC + [CH2]CP(=O)(O)O  369.7
C-C   [CH2]CCC + [CH2]P(=O)(O)O  374.4
C-P   [CH2]CCCC + O=[P](O)O      385.0
O-P   CCCCC[P](=O)O + [OH]       507.5
C-H   [CH2]CCCCP(=O)(O)O + [H]   422.7
C-H   C[CH]CCCP(=O)(O)O + [H]    412.1
C-H   CC[CH]CCP(=O)(O)O + [H]    414.6
C-H   CCC[CH]CP(=O)(O)O + [H]    407.7
C-H   CCCC[CH]P(=O)(O)O + [H]    413.5
O-H   CCCCCP([O])(=O)O + [H]     479.1